**Bonds broken and formed (computed, isolated molecules, 298.15 K, bond dissociation enthalpies in kcal/mol, machine-learned potential, ±0.5 kcal/mol)**

c1cc2c(o1)CCOC2 + chlorine (ClCl) -> hydrogen chloride (Cl) + Clc1coc2c1COCC2: ΔH -26.6 kcal/mol
  broken: H-C in c1cc2c(o1)CCOC2 119.6, Cl-Cl in chlorine (ClCl) 57.8
  formed: H-Cl in hydrogen chloride (Cl) 103.0, C-Cl in Clc1coc2c1COCC2 101.0